# Bond strengths, calculated (gas phase, 298.15 K, machine-learned potential, ±0.02 eV)

## CS(=O)(=O)c1ccccc1C(F)(F)F

bond: radicals formed; bond dissociation enthalpy (eV)
C-S: [CH3] + O=[S](=O)c1ccccc1C(F)(F)F; 3.102
C-S: C[S](=O)=O + FC(F)(F)c1[c]cccc1; 3.337
C-C: CS(=O)(=O)c1[c]cccc1 + F[C](F)F; 4.547
C-F: CS(=O)(=O)c1ccccc1[C](F)F + [F]; 5.099
C-H: [CH2]S(=O)(=O)c1ccccc1C(F)(F)F + [H]; 4.515
C-H: CS(=O)(=O)c1[c]cccc1C(F)(F)F + [H]; 4.975
C-H: CS(=O)(=O)c1c[c]ccc1C(F)(F)F + [H]; 4.925
C-H: CS(=O)(=O)c1cc[c]cc1C(F)(F)F + [H]; 4.927
C-H: CS(=O)(=O)c1ccc[c]c1C(F)(F)F + [H]; 4.936

## CS(=O)(=O)c1ccccc1C(N)=O

C-S: [CH3] + NC(=O)c1ccccc1[S](=O)=O; 3.196
C-S: C[S](=O)=O + NC(=O)c1[c]cccc1; 3.445
C-C: CS(=O)(=O)c1[c]cccc1 + N[C]=O; 4.361
C-N: CS(=O)(=O)c1ccccc1[C]=O + [NH2]; 4.343
C-H: [CH2]S(=O)(=O)c1ccccc1C(N)=O + [H]; 4.521
C-H: CS(=O)(=O)c1[c]cccc1C(N)=O + [H]; 4.990
C-H: CS(=O)(=O)c1c[c]ccc1C(N)=O + [H]; 4.917
C-H: CS(=O)(=O)c1cc[c]cc1C(N)=O + [H]; 4.905
C-H: CS(=O)(=O)c1ccc[c]c1C(N)=O + [H]; 4.920
N-H: CS(=O)(=O)c1ccccc1C([NH])=O + [H]; 4.889

## CS(=O)(=O)c1ccccc1C1CC1

C-S: [CH3] + O=[S](=O)c1ccccc1C1CC1; 3.086
C-S: C[S](=O)=O + [c]1ccccc1C1CC1; 3.505
C-C: CS(=O)(=O)c1[c]cccc1 + [CH]1CC1; 4.888
C-H: [CH2]S(=O)(=O)c1ccccc1C1CC1 + [H]; 4.517
C-H: CS(=O)(=O)c1[c]cccc1C1CC1 + [H]; 4.948
C-H: CS(=O)(=O)c1c[c]ccc1C1CC1 + [H]; 4.923
C-H: CS(=O)(=O)c1cc[c]cc1C1CC1 + [H]; 4.889
C-H: CS(=O)(=O)c1ccc[c]c1C1CC1 + [H]; 4.837
C-H: CS(=O)(=O)c1ccccc1[C]1CC1 + [H]; 4.196
C-H: CS(=O)(=O)c1ccccc1C1[CH]C1 + [H]; 4.680

## CS(=O)(=O)c1ccccc1CN

C-S: [CH3] + NCc1ccccc1[S](=O)=O; 3.108
C-S: C[S](=O)=O + NCc1[c]cccc1; 3.587
C-C: CS(=O)(=O)c1[c]cccc1 + [CH2]N; 4.199
C-N: [CH2]c1ccccc1S(C)(=O)=O + [NH2]; 3.221
C-H: [CH2]S(=O)(=O)c1ccccc1CN + [H]; 4.511
C-H: CS(=O)(=O)c1[c]cccc1CN + [H]; 4.943
C-H: CS(=O)(=O)c1c[c]ccc1CN + [H]; 4.919
C-H: CS(=O)(=O)c1cc[c]cc1CN + [H]; 4.890
C-H: CS(=O)(=O)c1ccc[c]c1CN + [H]; 4.888
C-H: CS(=O)(=O)c1ccccc1[CH]N + [H]; 3.397
N-H: CS(=O)(=O)c1ccccc1C[NH] + [H]; 4.370

## CS(=O)(=O)c1ccccc1CO

C-S: [CH3] + O=[S](=O)c1ccccc1CO; 3.126
C-S: C[S](=O)=O + OCc1[c]cccc1; 3.644
C-C: CS(=O)(=O)c1[c]cccc1 + [CH2]O; 4.417
C-O: [CH2]c1ccccc1S(C)(=O)=O + [OH]; 3.624
C-H: [CH2]S(=O)(=O)c1ccccc1CO + [H]; 4.513
C-H: CS(=O)(=O)c1[c]cccc1CO + [H]; 4.950
C-H: CS(=O)(=O)c1c[c]ccc1CO + [H]; 4.921
C-H: CS(=O)(=O)c1cc[c]cc1CO + [H]; 4.898
C-H: CS(=O)(=O)c1ccc[c]c1CO + [H]; 4.907
C-H: CS(=O)(=O)c1ccccc1[CH]O + [H]; 3.495
O-H: CS(=O)(=O)c1ccccc1C[O] + [H]; 4.630

## CS(=O)(=O)c1ccccc1Cc1ccccc1

C-S: [CH3] + O=[S](=O)c1ccccc1Cc1ccccc1; 3.132
C-S: C[S](=O)=O + [c]1ccccc1Cc1ccccc1; 3.629
C-C: CS(=O)(=O)c1[c]cccc1 + [CH2]c1ccccc1; 4.034
C-C: [CH2]c1ccccc1S(C)(=O)=O + [c]1ccccc1; 4.007
C-H: [CH2]S(=O)(=O)c1ccccc1Cc1ccccc1 + [H]; 4.505
C-H: CS(=O)(=O)c1[c]cccc1Cc1ccccc1 + [H]; 4.950
C-H: CS(=O)(=O)c1c[c]ccc1Cc1ccccc1 + [H]; 4.918
C-H: CS(=O)(=O)c1cc[c]cc1Cc1ccccc1 + [H]; 4.893
C-H: CS(=O)(=O)c1ccc[c]c1Cc1ccccc1 + [H]; 4.885
C-H: CS(=O)(=O)c1ccccc1[CH]c1ccccc1 + [H]; 3.665
C-H: CS(=O)(=O)c1ccccc1Cc1[c]cccc1 + [H]; 4.885
C-H: CS(=O)(=O)c1ccccc1Cc1c[c]ccc1 + [H]; 4.880
C-H: CS(=O)(=O)c1ccccc1Cc1cc[c]cc1 + [H]; 4.897

## CS(=O)(=O)c1ccccc1F

C-S: [CH3] + O=[S](=O)c1ccccc1F; 3.181
C-S: C[S](=O)=O + Fc1[c]cccc1; 3.562
C-F: CS(=O)(=O)c1[c]cccc1 + [F]; 5.423
C-H: [CH2]S(=O)(=O)c1ccccc1F + [H]; 4.531
C-H: CS(=O)(=O)c1[c]cccc1F + [H]; 5.009
C-H: CS(=O)(=O)c1c[c]ccc1F + [H]; 4.949
C-H: CS(=O)(=O)c1cc[c]cc1F + [H]; 4.915
C-H: CS(=O)(=O)c1ccc[c]c1F + [H]; 5.011

## CS(=O)(=O)c1ccccc1O

C-S: [CH3] + O=[S](=O)c1ccccc1O; 3.168
C-S: C[S](=O)=O + Oc1[c]cccc1; 3.806
C-O: CS(=O)(=O)c1[c]cccc1 + [OH]; 5.091
C-H: [CH2]S(=O)(=O)c1ccccc1O + [H]; 4.525
C-H: CS(=O)(=O)c1[c]cccc1O + [H]; 4.948
C-H: CS(=O)(=O)c1c[c]ccc1O + [H]; 4.955
C-H: CS(=O)(=O)c1cc[c]cc1O + [H]; 4.890
C-H: CS(=O)(=O)c1ccc[c]c1O + [H]; 4.993
O-H: CS(=O)(=O)c1ccccc1[O] + [H]; 4.092